Distorted molecules: calculated positions (bohr) and forces (hartree/bohr, ±0.00018); atoms in the order of the SMILES, hydrogens last

## CC(=O)OC(=O)C(=O)C(F)(F)F

Energy above the relaxed shape: 0.0969 hartree

atom x y z Fx Fy Fz
C1 2.012 -4.788 1.060 0.0012 0.0010 -0.0011
C2 0.660 -2.461 0.237 -0.0116 -0.0057 0.0052
O3 -1.535 -1.973 0.492 0.0045 0.0000 -0.0006
O4 2.292 -0.820 -0.973 0.0016 0.0355 -0.0189
C5 1.373 1.546 -1.484 0.0619 0.0646 -0.1184
O6 2.342 3.112 -3.753 -0.0623 -0.1019 0.1476
C7 -0.405 2.674 0.488 0.0036 0.0113 -0.0109
O8 0.216 2.912 2.649 0.0013 -0.0040 -0.0023
C9 -2.903 3.784 -0.523 -0.0013 0.0000 -0.0036
F10 -4.687 3.619 1.215 0.0007 -0.0002 0.0004
F11 -3.649 2.561 -2.585 0.0002 0.0005 0.0015
F12 -2.570 6.207 -1.111 0.0004 -0.0018 0.0010
H13 0.669 -6.097 1.882 -0.0001 0.0005 -0.0002
H14 3.450 -4.275 2.438 0.0000 -0.0001 0.0000
H15 2.961 -5.639 -0.553 0.0000 0.0001 0.0002

## C=CO[C@H](/C=C/[N+](=O)[O-])c1cccs1

Energy above the relaxed shape: 0.0482 hartree

atom x y z Fx Fy Fz
C1 -2.986 -4.031 2.605 -0.0217 -0.0084 0.0142
C2 -1.155 -2.861 3.794 0.0289 0.0086 -0.0457
O3 0.698 -1.447 2.631 -0.0071 -0.0092 -0.0166
C4 0.558 -1.246 -0.197 0.0669 0.0586 0.0868
C5 3.170 -0.119 -0.784 0.0278 -0.0060 0.0018
C6 5.164 0.283 0.873 -0.0870 -0.0163 -0.0697
N7 7.351 1.272 -0.083 0.0567 0.0325 -0.0414
O8 7.579 1.775 -2.373 -0.0066 -0.0070 0.0166
O9 9.066 1.655 1.438 -0.0010 -0.0024 0.0061
C10 -1.262 0.662 -0.781 -0.0799 0.0345 -0.0462
C11 -2.971 0.471 -2.846 0.0152 0.0479 0.0583
C12 -4.709 2.540 -3.102 0.0473 0.0053 0.0408
C13 -4.152 4.384 -1.257 -0.0293 -0.0142 -0.0149
S14 -1.913 3.491 0.888 0.0134 -0.0212 -0.0178
H15 -4.187 -5.165 3.771 -0.0061 -0.0058 0.0008
H16 -3.512 -3.755 0.702 -0.0018 0.0022 -0.0163
H17 -0.642 -3.244 5.641 0.0045 -0.0003 0.0363
H18 0.336 -2.972 -1.054 -0.0105 -0.0422 -0.0203
H19 3.449 0.373 -2.820 0.0010 -0.0051 0.0220
H20 5.180 0.135 2.780 -0.0039 -0.0112 0.0523
H21 -2.955 -1.143 -3.901 -0.0021 -0.0389 -0.0318
H22 -6.137 2.559 -4.488 -0.0137 0.0075 -0.0113
H23 -5.276 6.077 -0.840 0.0090 -0.0088 -0.0043

## C=C[C@H](O/C=C\CC(C)=O)C(=O)OC

Energy above the relaxed shape: 0.0742 hartree

atom x y z Fx Fy Fz
C1 2.090 3.020 4.145 0.0576 0.0840 0.0295
C2 0.274 1.597 4.695 -0.0750 -0.0931 -0.0360
C3 -0.502 -0.495 2.802 -0.0162 0.0028 -0.0065
O4 1.060 -0.521 0.596 -0.0101 -0.0033 0.0274
C5 1.032 -2.790 -0.651 0.0015 -0.0177 0.1189
C6 1.204 -2.909 -2.982 -0.0092 0.0316 -0.1702
C7 0.996 -0.612 -4.821 0.0981 0.0433 0.1391
C8 3.817 0.223 -5.575 -0.0488 -0.0307 -0.0160
C9 5.242 1.503 -3.601 0.0666 0.0039 0.0091
O10 4.572 -0.250 -7.699 0.0028 0.0071 0.0162
C11 -3.345 -0.236 1.952 0.0375 0.0085 -0.0454
O12 -3.965 0.286 -0.234 0.0059 -0.0080 0.0471
O13 -4.855 -0.799 3.844 -0.0122 0.0032 -0.0079
C14 -7.455 -0.400 3.076 0.0076 0.0384 0.0818
H15 3.305 3.022 2.601 0.0109 -0.0105 -0.0284
H16 2.468 4.542 5.463 0.0045 0.0011 0.0009
H17 -0.989 1.600 6.255 -0.0017 0.0099 0.0154
H18 -0.511 -2.339 3.745 0.0077 -0.0003 0.0001
H19 1.097 -4.615 0.392 -0.0017 0.0210 0.0063
H20 1.322 -4.576 -4.100 0.0026 -0.0193 0.0080
H21 0.206 1.021 -3.713 0.0035 -0.0158 -0.0112
H22 0.132 -0.799 -6.394 -0.0653 -0.0272 -0.1055
H23 4.508 3.321 -3.193 -0.0083 0.0230 -0.0058
H24 7.329 1.631 -4.107 -0.0282 0.0041 -0.0001
H25 5.284 0.702 -1.729 -0.0106 -0.0178 0.0031
H26 -7.641 1.640 2.719 -0.0067 -0.0142 -0.0090
H27 -8.496 -0.891 4.817 0.0015 0.0054 -0.0094
H28 -7.947 -1.652 1.722 -0.0144 -0.0297 -0.0516

## O=C1NC(=O)[C@H](C(F)F)[C@@H]1c1ccco1

Energy above the relaxed shape: 0.0234 hartree

atom x y z Fx Fy Fz
O1 -4.004 -3.282 1.184 0.0000 -0.0392 0.0214
C2 -3.470 -1.170 0.753 -0.0079 0.0414 -0.0432
N3 -5.059 0.399 -0.733 0.0415 0.0226 0.0196
C4 -3.906 2.718 -1.363 -0.0537 -0.0197 -0.0317
O5 -4.971 4.298 -2.658 0.0171 -0.0046 0.0155
C6 -1.244 2.600 -0.534 0.0141 0.0347 0.0102
C7 0.442 2.405 -2.854 -0.0128 0.0323 -0.0005
F8 0.082 0.235 -4.030 -0.0064 -0.0268 -0.0136
F9 2.858 2.495 -2.143 0.0157 0.0042 0.0021
C10 -1.112 0.428 1.302 0.0033 -0.0261 0.0236
C11 1.322 -1.110 1.400 -0.0453 0.0427 0.0260
C12 2.003 -3.355 0.538 -0.0045 -0.0267 -0.0243
C13 4.575 -3.672 1.349 -0.0027 -0.0750 -0.0374
C14 5.150 -1.727 2.716 0.0045 0.0732 0.0443
O15 3.082 0.009 2.911 0.0319 -0.0356 -0.0190
H16 -6.773 -0.108 -1.295 -0.0131 -0.0026 -0.0041
H17 -0.824 4.455 0.384 0.0019 -0.0149 -0.0078
H18 0.024 3.961 -4.208 0.0046 -0.0084 0.0100
H19 -1.552 1.202 3.216 0.0105 -0.0059 -0.0099
H20 0.846 -4.645 -0.621 0.0109 0.0118 0.0100
H21 5.727 -5.391 0.881 -0.0107 0.0265 0.0090
H22 6.799 -1.068 3.699 0.0009 -0.0036 0.0001